**Reaction enthalpies from bond strengths (computed, isolated molecules, 298.15 K, bond dissociation enthalpies in kJ/mol, ±3 kJ/mol)**

CC(=O)NCOC(=O)c1cccc(C2CC2)c1 + O -> CC(=O)NO + COC(=O)c1cccc(C2CC2)c1: ΔH 202 kJ/mol
  broken: N-C in CC(=O)NCOC(=O)c1cccc(C2CC2)c1 414, O-H in O 496
  formed: N-O in CC(=O)NO 294, C-H in COC(=O)c1cccc(C2CC2)c1 414